Calculated acidities (gas phase, 298.15 K, from a machine-learned potential, ±0.5 kcal/mol)

O=CC(O)CO:

ion formed,atom,deprotonation enthalpy (kcal/mol)
O=C[C-](O)CO,C,353.1
O=CC([O-])CO,O,354.5
O=CC(O)C[O-],O,355.1

CC(C)c1ccc(CCO)o1:

ion formed,atom,deprotonation enthalpy (kcal/mol)
CC(C)c1ccc(CC[O-])o1,O,373.0

NC(=O)c1ccc2nc(C(F)(F)F)[nH]c2c1:

ion formed,atom,deprotonation enthalpy (kcal/mol)
NC(=O)c1ccc2nc(C(F)(F)F)[n-]c2c1,N,322.3
[NH-]C(=O)c1ccc2nc(C(F)(F)F)[nH]c2c1,N,347.8